Calculated reaction enthalpies from bond strengths (isolated molecules, 298.15 K, bond dissociation enthalpies in kJ/mol, ±3 kJ/mol):

COP(=O)(OC)c1ccc(Cc2ccccc2)o1 + O → COP(=O)(O)c1ccc(Cc2ccccc2)o1 + CO; broken P-O in COP(=O)(OC)c1ccc(Cc2ccccc2)o1 461, O-H in O 496; formed P-O in COP(=O)(O)c1ccc(Cc2ccccc2)o1 506, O-H in CO 438; ΔH 957 - 944 = 13 kJ/mol